Computed conformers (isolated molecules, atoms numbered as in the SMILES, hydrogens last, ±0.004 eV):

CS(=O)(=O)[C@]12CCC[C@@]1(O)O2

conformer	shape	energy above the lowest (eV)
1	C1-S2-C5-C6 -84°; C8-C9-O10-H21 -164°; hydrogen bond O10-H···O3 1.92 Å	0.000
2	C1-S2-C5-C6 60°; C8-C9-O10-H21 -172°; hydrogen bond O10-H···O4 1.96 Å	0.119

CS(=O)(=O)[C@]12CCC[C@]13NCS[C@@H](CCO)[C@H]3CCN2

conformer	shape	energy above the lowest (eV)
1	C1-S2-C5-C6 -60°; S12-C13-C14-C15 -56°; C13-C14-C15-O16 83°; C14-C15-O16-H38 -60°; S2 on C5 axial; C6 on C5 equatorial; C8 on C9 axial; N10 on C9 equatorial; C13 on C17 equatorial; C8 on C9 axial; C5 on C9 equatorial; C14 on C13 axial; C18 on C17 equatorial; hydrogen bond N10-H···O4 2.08 Å	0.000
2	C1-S2-C5-C6 50°; S12-C13-C14-C15 -55°; C13-C14-C15-O16 83°; C14-C15-O16-H38 -62°; S2 on C5 axial; C6 on C5 equatorial; C8 on C9 axial; N10 on C9 equatorial; C13 on C17 equatorial; C8 on C9 axial; C5 on C9 equatorial; C14 on C13 axial; C18 on C17 equatorial	0.097
3	C1-S2-C5-C6 167°; S12-C13-C14-C15 -74°; C13-C14-C15-O16 180°; C14-C15-O16-H38 -71°; S2 on C5 axial; C6 on C5 equatorial; C8 on C9 axial; N10 on C9 equatorial; C13 on C17 equatorial; C8 on C9 axial; C5 on C9 equatorial; C14 on C13 axial; C18 on C17 equatorial; hydrogen bond N10-H···O3 2.17 Å	0.143
4	C1-S2-C5-C6 33°; S12-C13-C14-C15 77°; C13-C14-C15-O16 -60°; C14-C15-O16-H38 -164°; S2 on C5 axial; C6 on C5 equatorial; C8 on C9 axial; N10 on C9 equatorial; C13 on C17 equatorial; C8 on C9 axial; C5 on C9 equatorial; C14 on C13 axial; C18 on C17 equatorial	0.259
5	C1-S2-C5-C6 29°; S12-C13-C14-C15 -155°; C13-C14-C15-O16 -179°; C14-C15-O16-H38 62°	0.379

CS(=O)(=O)[C@]12CCC[C@H]1C[C@H]([C@@H](N)/N=N\c1nnn[nH]1)CC2

conformer	shape	energy above the lowest (eV)
1	C1-S2-C5-C6 -63°; C10-C11-C12-N13 178°; C11-C12-N13-H37 70°; C11-C12-N14-N15 145°; N14-N15-C16-N17 44°; S2 on C5 axial; C6 on C5 equatorial; C8 on C9 axial; C12 on C11 equatorial	0.000
2	C1-S2-C5-C6 -72°; C10-C11-C12-N13 -61°; C11-C12-N13-H37 69°; C11-C12-N14-N15 148°; N14-N15-C16-N17 37°; hydrogen bond N13-H···N17 2.27 Å	0.004

CS(=O)(=O)[C@]12CCC[C@@H]1C[C@H]([C@H](N)/N=N/c1nnn[nH]1)CC2

conformer	shape	energy above the lowest (eV)
1	C1-S2-C5-C6 33°; C10-C11-C12-N13 66°; C11-C12-N13-H37 -67°; C11-C12-N14-N15 128°; N14-N15-C16-N17 -157°; S2 on C5 axial; C6 on C5 equatorial; C8 on C9 equatorial; C12 on C11 equatorial; hydrogen bond N20-H···O3 1.93 Å	0.000
2	C1-S2-C5-C6 -81°; C10-C11-C12-N13 54°; C11-C12-N13-H37 71°; C11-C12-N14-N15 -117°; N14-N15-C16-N17 156°; S2 on C5 axial; C6 on C5 equatorial; C8 on C9 equatorial; C12 on C11 equatorial; hydrogen bond N20-H···O4 1.96 Å	0.118
3	C1-S2-C5-C6 33°; C10-C11-C12-N13 54°; C11-C12-N13-H37 171°; C11-C12-N14-N15 -127°; N14-N15-C16-N17 155°; S2 on C5 axial; C6 on C5 equatorial; C8 on C9 equatorial; C12 on C11 equatorial; hydrogen bond N20-H···O4 1.92 Å	0.137
4	C1-S2-C5-C6 -79°; C10-C11-C12-N13 175°; C11-C12-N13-H37 177°; C11-C12-N14-N15 -128°; N14-N15-C16-N17 179°; S2 on C5 axial; C6 on C5 equatorial; C8 on C9 equatorial; C12 on C11 equatorial	0.151
5	C1-S2-C5-C6 32°; C10-C11-C12-N13 54°; C11-C12-N13-H37 69°; C11-C12-N14-N15 -117°; N14-N15-C16-N17 152°; S2 on C5 axial; C6 on C5 equatorial; C8 on C9 equatorial; C12 on C11 equatorial; hydrogen bond N20-H···O3 1.92 Å	0.185

CS(=O)(=O)[C@]12CCC[C@H]3NCCC[C@@H]3[C@H]1CCCOCC2

conformer	shape	energy above the lowest (eV)
1	C1-S2-C5-C6 -160°; C8 on C9 equatorial; C15 on C14 equatorial	0.000
2	C1-S2-C5-C6 -44°; C8 on C9 equatorial; C15 on C14 equatorial	0.037
3	C1-S2-C5-C6 -68°; C8 on C9 equatorial; C15 on C14 equatorial	0.073
4	C1-S2-C5-C6 -64°; C8 on C9 equatorial; C15 on C14 equatorial	0.108
5	C1-S2-C5-C6 48°; C8 on C9 equatorial; C15 on C14 equatorial	0.120

CS(=O)(=O)[C@]12CCC[C@H]3NCCC[C@@H]3[C@@H]1CCCOCC2

conformer	shape	energy above the lowest (eV)
1	C1-S2-C5-C6 -41°; C8 on C9 equatorial; C15 on C14 equatorial	0.000
2	C1-S2-C5-C6 180°; C8 on C9 equatorial; C15 on C14 equatorial	0.054
3	C1-S2-C5-C6 -42°	0.122
4	C1-S2-C5-C6 -41°	0.137
5	C1-S2-C5-C6 -42°	0.165